Bonds broken and formed, computed (gas phase, 298.15 K, bond dissociation enthalpies in kJ/mol, ±2 kJ/mol):

C=CCSC=CNC(C)=O + methane (C) → propene (C=CC) + CSC=CNC(C)=O: ΔH 15.9 kJ/mol
  broken: C-C in C=CCSC=CNC(C)=O 396.5, C-H in methane (C) 438.0
  formed: C-C in propene (C=CC) 423.0, C-H in CSC=CNC(C)=O 395.6